# Reaction enthalpies from bond strengths (calculated, isolated molecules, 298.15 K, bond dissociation enthalpies in kJ/mol, machine-learned potential, ±2 kJ/mol)

N#CC1CCN(CO)CC1 + hydrogen chloride, Cl -> N#CC1(Cl)CCN(CO)CC1 + hydrogen, [H][H]: ΔH 71.2 kJ/mol
  broken: C-H in N#CC1CCN(CO)CC1 379.6, Cl-H in hydrogen chloride, Cl 431.1
  formed: C-Cl in N#CC1(Cl)CCN(CO)CC1 304.1, H-H in hydrogen, [H][H] 435.4

ON1CCC(Cc2ccccc2)CC1 + water, O -> OC1CCN(O)CC1 + toluene, Cc1ccccc1: ΔH 46.6 kJ/mol
  broken: C-C in ON1CCC(Cc2ccccc2)CC1 325.4, O-H in water, O 496.4
  formed: C-O in OC1CCN(O)CC1 400.5, C-H in toluene, Cc1ccccc1 374.7

COC1CCC(C2CC2)CC1 + water, O -> COC1(O)CCC(C2CC2)CC1 + hydrogen, [H][H]: ΔH 36.2 kJ/mol
  broken: C-H in COC1CCC(C2CC2)CC1 397.9, O-H in water, O 496.4
  formed: C-O in COC1(O)CCC(C2CC2)CC1 422.7, H-H in hydrogen, [H][H] 435.4

CC(=O)Nc1coc(N(C)C)n1 + methane, C -> CC(=O)Nc1coc(C)n1 + dimethylamine, CNC: ΔH 22.8 kJ/mol
  broken: C-N in CC(=O)Nc1coc(N(C)C)n1 454.7, C-H in methane, C 438.0
  formed: C-C in CC(=O)Nc1coc(C)n1 477.3, N-H in dimethylamine, CNC 392.6